Reaction energies (calculated, gas phase, 298.15 K, ±0.03 eV):

| reaction | type | reaction enthalpy (eV) | ΔG (eV) |
| --- | --- | --- | --- |
| CC(=O)CSCC(C)=O + ClCl (chlorine) → CC(=O)CSCC(=O)CCl + Cl (hydrogen chloride) | chlorination of a saturated carbon | -1.095 | -1.058 |
| CC(=O)CSCC(C)=O + CN (methylamine) → CN=C(C)CSCC(C)=O + O (water) | imine formation with methylamine | -0.051 | 0.009 |
| CC(=O)CSCC(C)=O + NO (hydroxylamine) → CC(=O)CSCC(C)=NO + O (water) | oxime formation | -0.473 | -0.415 |
| CC(=O)CSCC(C)=O + CO (methanol) → COC(C)(O)CSCC(C)=O | addition of methanol to the carbonyl group | -0.436 | 0.177 |
| CC(=O)CSCC(C)C + ClCl (chlorine) → CC(C)CSCC(=O)CCl + Cl (hydrogen chloride) | chlorination of a saturated carbon | -1.081 | -1.041 |
| CC(=O)CSCC(C)C + CO (methanol) → COC(C)(O)CSCC(C)C | addition of methanol to the carbonyl group | -0.306 | 0.289 |
| CC(=O)CSCC(C)C + C#N (hydrogen cyanide) → CC(C)CSCC(C)(O)C#N | addition of hydrogen cyanide to the carbonyl group | -0.454 | 0.058 |
| CC(=O)CSCC(C)C + CN (methylamine) → CN=C(C)CSCC(C)C + O (water) | imine formation with methylamine | -0.051 | -0.003 |